# Conformers (calculated, isolated molecules, atoms numbered as in the SMILES, hydrogens last, machine-learned potential, ±0.1 kcal/mol)

## C/C=C/[C@@H](O)C=O

conformer: shape | relative energy (kcal/mol)
1: C2-C3-C4-O5 129°; C3-C4-O5-H14 125°; C3-C4-C6-O7 -123°; hydrogen bond O5-H···O7 2.05 Å | 0.00
2: C2-C3-C4-O5 -6°; C3-C4-O5-H14 124°; C3-C4-C6-O7 -125°; hydrogen bond O5-H···O7 2.03 Å | 0.23
3: C2-C3-C4-O5 -110°; C3-C4-O5-H14 117°; C3-C4-C6-O7 -119°; hydrogen bond O5-H···O7 2.06 Å | 2.05
4: C2-C3-C4-O5 -9°; C3-C4-O5-H14 -58°; C3-C4-C6-O7 81° | 2.89

## C/C=C\[C@@H](O)C=O

1: C2-C3-C4-O5 138°; C3-C4-O5-H14 121°; C3-C4-C6-O7 -120°; hydrogen bond O5-H···O7 2.04 Å | 0.00
2: C2-C3-C4-O5 -52°; C3-C4-O5-H14 130°; C3-C4-C6-O7 -126°; hydrogen bond O5-H···O7 2.05 Å | 1.54
3: C2-C3-C4-O5 146°; C3-C4-O5-H14 -53°; C3-C4-C6-O7 84° | 3.02
4: C2-C3-C4-O5 136°; C3-C4-O5-H14 -50°; C3-C4-C6-O7 86° | 3.03
5: C2-C3-C4-O5 -38°; C3-C4-O5-H14 -44°; C3-C4-C6-O7 92° | 4.36

## C/C=C/[C@@H](O)CO

1: C2-C3-C4-O5 121°; C3-C4-O5-H14 -59°; C3-C4-C6-O7 -178°; C4-C6-O7-H17 50° | 0.00
2: C2-C3-C4-O5 114°; C3-C4-O5-H14 -43°; C3-C4-C6-O7 -62°; C4-C6-O7-H17 -53° | 0.31
3: C2-C3-C4-O5 -6°; C3-C4-O5-H14 86°; C3-C4-C6-O7 -68°; C4-C6-O7-H17 61°; hydrogen bond O5-H···O7 2.24 Å | 0.43
4: C2-C3-C4-O5 129°; C3-C4-O5-H14 165°; C3-C4-C6-O7 -176°; C4-C6-O7-H17 168°; hydrogen bond O5-H···O7 2.19 Å | 1.07
5: C2-C3-C4-O5 7°; C3-C4-O5-H14 51°; C3-C4-C6-O7 178°; C4-C6-O7-H17 44°; hydrogen bond O7-H···O5 2.29 Å | 1.10

## C/C=C/[C@@H](O)Cc1ccccc1

1: C2-C3-C4-O5 -3°; C3-C4-O5-H19 178°; C3-C4-C6-C7 177°; C4-C6-C7-C8 94° | 0.00
2: C2-C3-C4-O5 124°; C3-C4-O5-H19 -49°; C3-C4-C6-C7 68°; C4-C6-C7-C8 85° | 0.03
3: C2-C3-C4-O5 1°; C3-C4-O5-H19 68°; C3-C4-C6-C7 -69°; C4-C6-C7-C8 -89° | 0.21
4: C2-C3-C4-O5 119°; C3-C4-O5-H19 -46°; C3-C4-C6-C7 -52°; C4-C6-C7-C8 103° | 0.44
5: C2-C3-C4-O5 117°; C3-C4-O5-H19 -55°; C3-C4-C6-C7 174°; C4-C6-C7-C8 81° | 0.62

## C/C=C\[C@@H](O)Cc1ccccc1

1: C2-C3-C4-O5 143°; C3-C4-O5-H19 -53°; C3-C4-C6-C7 70°; C4-C6-C7-C8 81° | 0.00
2: C2-C3-C4-O5 148°; C3-C4-O5-H19 177°; C3-C4-C6-C7 -178°; C4-C6-C7-C8 94° | 0.59
3: C2-C3-C4-O5 144°; C3-C4-O5-H19 180°; C3-C4-C6-C7 69°; C4-C6-C7-C8 80° | 1.04
4: C2-C3-C4-O5 131°; C3-C4-O5-H19 65°; C3-C4-C6-C7 -62°; C4-C6-C7-C8 91° | 1.39
5: C2-C3-C4-O5 122°; C3-C4-O5-H19 -55°; C3-C4-C6-C7 175°; C4-C6-C7-C8 85° | 1.42

## C/C=C/[C@@H](O)Cl

1: C2-C3-C4-O5 10°; C3-C4-O5-H13 55° | 0.00
2: C2-C3-C4-O5 127°; C3-C4-O5-H13 177° | 0.04
3: C2-C3-C4-O5 116°; C3-C4-O5-H13 52° | 0.44
4: C2-C3-C4-O5 -126°; C3-C4-O5-H13 52° | 0.61
5: C2-C3-C4-O5 -8°; C3-C4-O5-H13 -63° | 4.06